# Conformers of CN(C)CC(=O)OCCl, calculated (gas phase, atoms numbered as in the SMILES, hydrogens last, machine-learned potential, ±0.1 kcal/mol)

conformer: shape | energy above the lowest (kcal/mol)
- 1: C1-N2-C4-C5 68°; N2-C4-C5-O6 -70°; C4-C5-O7-C8 -176°; C5-O7-C8-Cl9 86° | 0.00
- 2: C1-N2-C4-C5 -64°; N2-C4-C5-O6 139°; C4-C5-O7-C8 177°; C5-O7-C8-Cl9 -83° | 0.29
- 3: C1-N2-C4-C5 69°; N2-C4-C5-O6 -113°; C4-C5-O7-C8 179°; C5-O7-C8-Cl9 -85° | 0.74
- 4: C1-N2-C4-C5 65°; N2-C4-C5-O6 -1°; C4-C5-O7-C8 180°; C5-O7-C8-Cl9 180° | 0.99